**Calculated conformers (gas phase, atoms numbered as in the SMILES, hydrogens last, ±0.4 kJ/mol)**

NS(=O)(=O)C1(/C=N/O)CCC1:

conformer: shape | relative energy (kJ/mol)
- 1: H12-N1-S2-O3 -3°; N1-S2-C5-C6 -67°; S2-C5-C6-N7 124°; C6-N7-O8-H15 -180° | 0.0
- 2: H12-N1-S2-O3 -51°; N1-S2-C5-C6 -68°; S2-C5-C6-N7 111°; C6-N7-O8-H15 -178° | 0.2
- 3: H12-N1-S2-O3 -47°; N1-S2-C5-C6 64°; S2-C5-C6-N7 -109°; C6-N7-O8-H15 178° | 1.4
- 4: H12-N1-S2-O3 -3°; N1-S2-C5-C6 -66°; S2-C5-C6-N7 123°; C6-N7-O8-H15 -179° | 1.6
- 5: H12-N1-S2-O3 130°; N1-S2-C5-C6 -59°; S2-C5-C6-N7 -120°; C6-N7-O8-H15 -179° | 5.0

NS(=O)(=O)C1(/C=N\O)CCC1:

- 1: H12-N1-S2-O3 -137°; N1-S2-C5-C6 -65°; S2-C5-C6-N7 100°; C6-N7-O8-H15 179° | 0.0
- 2: H12-N1-S2-O3 -6°; N1-S2-C5-C6 63°; S2-C5-C6-N7 180°; C6-N7-O8-H15 -179° | 0.1
- 3: H12-N1-S2-O3 125°; N1-S2-C5-C6 -58°; S2-C5-C6-N7 -91°; C6-N7-O8-H15 178° | 1.9
- 4: H12-N1-S2-O3 -129°; N1-S2-C5-C6 -180°; S2-C5-C6-N7 180°; C6-N7-O8-H15 180° | 2.3
- 5: H12-N1-S2-O3 -10°; N1-S2-C5-C6 -64°; S2-C5-C6-N7 97°; C6-N7-O8-H15 179° | 4.6

CC(=O)O[C@@H]1C[C@@H](N(C)C)CCC1=O:

- 1: C1-C2-O4-C5 172°; C2-O4-C5-C6 71°; C6-C7-N8-C9 178° | 0.0
- 2: C1-C2-O4-C5 -180°; C2-O4-C5-C6 -82°; C6-C7-N8-C9 -58° | 7.6
- 3: C1-C2-O4-C5 -173°; C2-O4-C5-C6 -166°; C6-C7-N8-C9 -60° | 10.2
- 4: C1-C2-O4-C5 -173°; C2-O4-C5-C6 -166°; C6-C7-N8-C9 66° | 11.2
- 5: C1-C2-O4-C5 -172°; C2-O4-C5-C6 -163°; C6-C7-N8-C9 169° | 12.3

CC(=O)O[C@@H]1C[C@H](N(C)C)CCC1=O:

- 1: C1-C2-O4-C5 -172°; C2-O4-C5-C6 -167°; C6-C7-N8-C9 72° | 0.0
- 2: C1-C2-O4-C5 -172°; C2-O4-C5-C6 -167°; C6-C7-N8-C9 -71° | 0.6
- 3: C1-C2-O4-C5 -172°; C2-O4-C5-C6 -166°; C6-C7-N8-C9 58° | 1.8
- 4: C1-C2-O4-C5 180°; C2-O4-C5-C6 -87°; C6-C7-N8-C9 -53° | 6.5
- 5: C1-C2-O4-C5 -180°; C2-O4-C5-C6 -86°; C6-C7-N8-C9 58° | 8.1

CC(C)(C)CNC(=O)CP(=O)(O)O:

- 1: C1-C2-C5-N6 -180°; C2-C5-N6-C7 -99°; C5-N6-C7-O8 -6°; N6-C7-C9-P10 -122°; C7-C9-P10-O11 69°; hydrogen bond O12-H···O8 1.81 Å | 0.0
- 2: C1-C2-C5-N6 60°; C2-C5-N6-C7 100°; C5-N6-C7-O8 2°; N6-C7-C9-P10 132°; C7-C9-P10-O11 178°; hydrogen bond O12-H···O8 1.78 Å | 0.5
- 3: C1-C2-C5-N6 -180°; C2-C5-N6-C7 -102°; C5-N6-C7-O8 1°; N6-C7-C9-P10 134°; C7-C9-P10-O11 178°; hydrogen bond O13-H···O8 1.77 Å | 2.8
- 4: C1-C2-C5-N6 -179°; C2-C5-N6-C7 -103°; C5-N6-C7-O8 1°; N6-C7-C9-P10 131°; C7-C9-P10-O11 -74°; hydrogen bond O13-H···O8 1.78 Å | 3.7

O=C(N[C@@H]1CCN[C@@H]([N+](=O)[O-])S1)c1ccnc2ccccc12:

- 1: O1-C2-N3-C4 5°; C2-N3-C4-C5 -143°; N7-C8-N9-O10 -89°; O1-C2-C13-C14 133°; N3 on C4 equatorial; N9 on C8 axial | 0.0
- 2: O1-C2-N3-C4 3°; C2-N3-C4-C5 -128°; N7-C8-N9-O10 75°; O1-C2-C13-C14 -134°; N3 on C4 equatorial; N9 on C8 axial | 0.1
- 3: O1-C2-N3-C4 5°; C2-N3-C4-C5 -129°; N7-C8-N9-O10 78°; O1-C2-C13-C14 48°; N3 on C4 equatorial; N9 on C8 axial | 2.3
- 4: O1-C2-N3-C4 -165°; C2-N3-C4-C5 -149°; N7-C8-N9-O10 92°; O1-C2-C13-C14 67°; N3 on C4 equatorial; N9 on C8 axial | 5.4
- 5: O1-C2-N3-C4 180°; C2-N3-C4-C5 -136°; N7-C8-N9-O10 85°; O1-C2-C13-C14 108°; N3 on C4 equatorial; N9 on C8 axial | 5.7